## Reaction enthalpies from bond strengths, computed (isolated molecules, 298.15 K, bond dissociation enthalpies in kJ/mol, ±2 kJ/mol)

OCC(=S)CC1CCC1 + chlorine (ClCl) → chloromethylcyclobutane (ClCC1CCC1) + OCC(=S)Cl; broken C-C in OCC(=S)CC1CCC1 362.0, Cl-Cl in chlorine (ClCl) 242.0; formed C-Cl in chloromethylcyclobutane (ClCC1CCC1) 353.2, C-Cl in OCC(=S)Cl 337.4; ΔH 604.0 - 690.6 = -86.6 kJ/mol